# Tautomers (calculated, isolated molecules, 298.15 K, ±0.4 to 0.9 kcal/mol)

tautomer A: tautomer B, ΔH (A to B) (kcal/mol), ΔG (A to B) (kcal/mol)
- CC(=O)NC1COC(O[N+](=O)[O-])C1: C=C(O)NC1COC(O[N+](=O)[O-])C1, 27.7, 29.0
- CC(=O)NC1COC(O[N+](=O)[O-])C1: CC(O)=NC1COC(O[N+](=O)[O-])C1, 13.2, 13.3
- C#CCCC(=N)C1CCC1: C#CCC=C(N)C1CCC1, 3.4, 3.6
- C#CCCC(=N)C1CCC1: C#CCCC(N)=C1CCC1, 4.5, 4.4
- COc1coc(Cl)c1NC(=O)c1cc(C(C)C)cnn1: COc1coc(Cl)c1N=C(O)c1cc(C(C)C)cnn1, 11.6, 11.6
- Nc1cccc(C=O)n1: N=c1cccc(C=O)[nH]1, 12.4, 12.6
- CC(=O)COc1cccc(NC(C)=O)c1: C=C(O)COc1cccc(NC(=C)O)c1, 34.7, 35.8
- CC(=O)COc1cccc(NC(C)=O)c1: C=C(O)COc1cccc(N=C(C)O)c1, 21.4, 22.0
- CC(=O)COc1cccc(NC(C)=O)c1: C=C(O)COc1cccc(NC(C)=O)c1, 11.5, 11.6
- CC(=O)COc1cccc(NC(C)=O)c1: CC(=O)Nc1cccc(OC=C(C)O)c1, 7.1, 7.1
- O=CC1CCC(O)CC1CO: OC=C1CCC(O)CC1CO, 7.0, 7.5
- CC(=O)NCNC(=O)c1cccc(N)c1: CC(O)=NCN=C(O)c1cccc(N)c1, 25.4, 26.7
- CC(=O)NCNC(=O)c1cccc(N)c1: CC(=O)NCN=C(O)c1cccc(N)c1, 10.8, 11.7
- CC(=O)NCNC(=O)c1cccc(N)c1: CC(O)=NCNC(=O)c1cccc(N)c1, 11.5, 12.9
- CC(=O)NCNC(=O)c1cccc(N)c1: C=C(O)NCN=C(O)c1cccc(N)c1, 38.6, 39.9
- CC(=O)C(F)(F)c1nnno1: C=C(O)C(F)(F)c1nnno1, 9.5, 10.2